Calculated reaction thermochemistry (gas phase, 298.15 K, from a machine-learned potential, ±3 kJ/mol):

| reaction | heat of reaction (kJ/mol) |
| --- | --- |
| O=C1OCCC1c1ccc(F)cc1 + ClCl = O=C1OC(Cl)CC1c1ccc(F)cc1 + Cl | -132 |
| O=C1OCCC1c1ccc([N+](=O)[O-])cc1 + 3 [H][H] = Nc1ccc(C2CCOC2=O)cc1 + 2 O | -459 |
| O=C1OCCC1c1ccco1 + O[N+](=O)[O-] = O=C1OCCC1c1ccc([N+](=O)[O-])o1 + O | -108 |
| O=CC1C(=O)OCC1c1ccco1 + [H][H] = O=C1OCC(c2ccco2)C1CO | -86 |
| O=CC1CCOC1=O + C#N = N#CC(O)C1CCOC1=O | -65 |
| O=CC1COC(=O)C1 + C#N = N#CC(O)C1COC(=O)C1 | -58 |
| C#CCC1(C)OCCO1 + C = C#CC + CC1(C)OCCO1 | 6 |
| CC(=O)C1(C)OCCO1 + CN = CN=C(C)C1(C)OCCO1 + O | -6 |